Vibrations of CCC/C=C\CF, C6H11F (calculated, gas phase, harmonic)

Harmonic vibrations (cm^-1): 30, 54, 109, 182, 250, 287, 343, 414, 523, 560, 752, 787, 867, 907, 942, 998, 1012, 1034, 1072, 1084, 1106, 1177, 1247, 1271, 1290, 1297, 1356, 1377, 1391, 1417, 1455, 1494, 1498, 1508, 1515, 1523, 1716, 3034, 3036, 3043, 3060, 3075, 3090, 3109, 3120, 3128, 3140, 3172
Zero-point energy: 99.9 kcal/mol
Entropy at 298.15 K (vibrations below 60 cm^-1 counted as 60): 379.4 J/(mol K)
Rotational constants (GHz): 4.839, 1.248, 1.132